Bond dissociation enthalpy by substituent, computed (gas phase, 298.15 K, machine-learned potential, ±0.03 eV):

substituent,molecule,product,bond dissociation enthalpy (eV)
acetyl,CC(=O)C(NC(=O)c1ccccc1)N(C)C,CC(=O)[C](NC(=O)c1ccccc1)N(C)C + [H],3.674
carboxy,CN(C)C(NC(=O)c1ccccc1)C(=O)O,CN(C)[C](NC(=O)c1ccccc1)C(=O)O + [H],3.873
hydroxy,CN(C)C(O)NC(=O)c1ccccc1,CN(C)[C](O)NC(=O)c1ccccc1 + [H],3.987
methyl,CC(NC(=O)c1ccccc1)N(C)C,C[C](NC(=O)c1ccccc1)N(C)C + [H],4.037
dimethylamino,CN(C)C(NC(=O)c1ccccc1)N(C)C,CN(C)[C](NC(=O)c1ccccc1)N(C)C + [H],4.136
methoxy,COC(NC(=O)c1ccccc1)N(C)C,CO[C](NC(=O)c1ccccc1)N(C)C + [H],4.143
chloro,CN(C)C(Cl)NC(=O)c1ccccc1,CN(C)[C](Cl)NC(=O)c1ccccc1 + [H],4.187
acetoxy,CC(=O)OC(NC(=O)c1ccccc1)N(C)C,CC(=O)O[C](NC(=O)c1ccccc1)N(C)C + [H],4.230

substituent,molecule,product,bond dissociation enthalpy (eV)
bromo,CC(Br)CCO,CC(Br)[CH]CO + [H],4.233
formyl,CC(C=O)CCO,CC([CH]CO)C=O + [H],4.268
chloro,CC(Cl)CCO,CC(Cl)[CH]CO + [H],4.290
benzyl,CC(CCO)Cc1ccccc1,CC([CH]CO)Cc1ccccc1 + [H],4.324
trifluoromethyl,CC(CCO)C(F)(F)F,CC([CH]CO)C(F)(F)F + [H],4.350
dimethoxyphosphoryloxy,COP(=O)(OC)OC(C)CCO,COP(=O)(OC)OC(C)[CH]CO + [H],4.364
hydroxy,CC(O)CCO,CC(O)[CH]CO + [H],4.385
cyano,CC(C#N)CCO,CC(C#N)[CH]CO + [H],4.417

substituent,molecule,product,bond dissociation enthalpy (eV)
methylthio,COP(=O)(OC)Oc1ccc(SC)cc1,COP(=O)(OC)Oc1c[c]c(SC)cc1 + [H],4.871
H,COP(=O)(OC)Oc1ccccc1,COP(=O)(OC)Oc1c[c]ccc1 + [H],4.892
formyl,COP(=O)(OC)Oc1ccc(C=O)cc1,COP(=O)(OC)Oc1c[c]c(C=O)cc1 + [H],4.916
acetoxy,COP(=O)(OC)Oc1ccc(OC(C)=O)cc1,COP(=O)(OC)Oc1c[c]c(OC(C)=O)cc1 + [H],4.939
ethynyl,C#Cc1ccc(OP(=O)(OC)OC)cc1,C#Cc1[c]cc(OP(=O)(OC)OC)cc1 + [H],4.945
methylsulfonyl,COP(=O)(OC)Oc1ccc(S(C)(=O)=O)cc1,COP(=O)(OC)Oc1c[c]c(S(C)(=O)=O)cc1 + [H],4.961
fluoro,COP(=O)(OC)Oc1ccc(F)cc1,COP(=O)(OC)Oc1c[c]c(F)cc1 + [H],5.000